Isomers (calculated, isolated molecules, 298.15 K, ±1.1 kJ/mol)

**C10H12N2**

| isomer | relative enthalpy (kJ/mol) |
| --- | --- |
| c1cc2c(nn1)C[C@H]1CCC[C@@H]21 | 0.0 |
| c1cc2c(nn1)C[C@H]1CCC[C@H]21 | 40.8 |

**C16H26OS2**

| isomer | relative enthalpy (kJ/mol) |
| --- | --- |
| O=C(C[C@H]1CCCSC1)[C@H]1CC[C@H]2CSCC[C@H]2C1 | 0.0 |
| O=C(C[C@H]1CCCSC1)[C@H]1CC[C@H]2CSCC[C@@H]2C1 | 17.7 |